A distorted molecule, calculated positions (pm) and forces (nN, ±0.014). Atoms in the order of the SMILES, hydrogens last

OC[C@@H]1C[C@@H]1/C=C\OC(F)(F)F:

Energy above the relaxed shape: 302 zJ

Positions:
O1 24.2 -227.9 22.3
C2 -27.6 -187.6 -96.7
C3 -125.6 -87.5 -93.7
C4 -157.5 3.1 -199.9
C5 -102.0 57.6 -70.2
C6 50.1 107.7 -62.1
C7 115.3 106.4 44.9
O8 62.3 56.0 159.4
C9 119.5 88.0 271.6
F10 54.2 26.1 379.4
F11 119.4 224.9 294.3
F12 242.1 51.2 280.5
H13 39.3 -148.4 84.7
H14 -45.1 -269.2 -160.2
H15 64.6 -137.8 -153.8
H16 -216.6 -122.9 -42.2
H17 -81.6 4.9 -290.7
H18 -253.5 45.6 -237.0
H19 -168.1 123.5 -16.8
H20 88.2 136.1 -153.3
H21 217.1 147.4 52.5

Forces:
O1 0.605 1.185 5.826
C2 9.215 2.546 -4.140
C3 -8.455 0.101 4.164
C4 3.089 3.961 -7.060
C5 4.805 1.846 -0.577
C6 -9.985 -2.589 -4.869
C7 6.457 1.966 4.428
O8 -2.706 -1.613 0.212
C9 -1.781 2.143 5.898
F10 1.025 2.083 -3.586
F11 -0.604 -2.598 -0.375
F12 3.122 -0.903 -0.150
H13 -0.851 -3.079 -2.826
H14 -1.412 -2.212 -0.624
H15 -2.295 -1.073 0.747
H16 0.540 0.196 -0.020
H17 -2.295 -0.156 3.109
H18 0.779 -1.737 1.319
H19 -0.372 -0.750 0.808
H20 1.890 1.350 -2.481
H21 -0.771 -0.666 0.200